Computed bond lengths and angles (gas phase, atoms numbered as in the SMILES, hydrogens last)

CN(C)/C(Cc1ccc(C#N)cc1)=N\O:

{"bond": "C1-N2", "length_angstrom": 1.450}
{"bond": "N2-C3", "length_angstrom": 1.457}
{"bond": "N2-C4", "length_angstrom": 1.384}
{"bond": "C4-C5", "length_angstrom": 1.506}
{"bond": "C5-C6", "length_angstrom": 1.510}
{"bond": "C6:C7", "length_angstrom": 1.395}
{"bond": "C7:C8", "length_angstrom": 1.387}
{"bond": "C8:C9", "length_angstrom": 1.396}
{"bond": "C9-C10", "length_angstrom": 1.434}
{"bond": "C10#N11", "length_angstrom": 1.158}
{"bond": "C9:C12", "length_angstrom": 1.395}
{"bond": "C12:C13", "length_angstrom": 1.387}
{"bond": "C4=N14", "length_angstrom": 1.289}
{"bond": "N14-O15", "length_angstrom": 1.411}
{"bond": "C13:C6", "length_angstrom": 1.394}

{"angle": "C1-N2-C3", "value_degrees": 112.2}
{"angle": "C1-N2-C4", "value_degrees": 118.6}
{"angle": "C3-N2-C4", "value_degrees": 119.0}
{"angle": "N2-C4-C5", "value_degrees": 120.1}
{"angle": "N2-C4-N14", "value_degrees": 126.4}
{"angle": "C5-C4-N14", "value_degrees": 113.5}
{"angle": "C4-C5-C6", "value_degrees": 112.5}
{"angle": "C5-C6-C7", "value_degrees": 120.2}
{"angle": "C5-C6-C13", "value_degrees": 120.9}
{"angle": "C7-C6-C13", "value_degrees": 118.9}
{"angle": "C6-C7-C8", "value_degrees": 120.8}
{"angle": "C7-C8-C9", "value_degrees": 119.7}
{"angle": "C8-C9-C10", "value_degrees": 120.0}
{"angle": "C8-C9-C12", "value_degrees": 120.0}

CN(C)/C(Cc1ccc(F)cc1)=N\O:

{"bond": "C1-N2", "length_angstrom": 1.457}
{"bond": "N2-C3", "length_angstrom": 1.451}
{"bond": "N2-C4", "length_angstrom": 1.384}
{"bond": "C4-C5", "length_angstrom": 1.506}
{"bond": "C5-C6", "length_angstrom": 1.510}
{"bond": "C6:C7", "length_angstrom": 1.393}
{"bond": "C7:C8", "length_angstrom": 1.391}
{"bond": "C8:C9", "length_angstrom": 1.382}
{"bond": "C9-F10", "length_angstrom": 1.344}
{"bond": "C9:C11", "length_angstrom": 1.383}
{"bond": "C11:C12", "length_angstrom": 1.390}
{"bond": "C4=N13", "length_angstrom": 1.290}
{"bond": "N13-O14", "length_angstrom": 1.414}
{"bond": "C12:C6", "length_angstrom": 1.395}

{"angle": "C1-N2-C3", "value_degrees": 111.7}
{"angle": "C1-N2-C4", "value_degrees": 119.1}
{"angle": "C3-N2-C4", "value_degrees": 118.8}
{"angle": "N2-C4-C5", "value_degrees": 120.3}
{"angle": "N2-C4-N13", "value_degrees": 126.3}
{"angle": "C5-C4-N13", "value_degrees": 113.4}
{"angle": "C4-C5-C6", "value_degrees": 112.8}
{"angle": "C5-C6-C7", "value_degrees": 120.9}
{"angle": "C5-C6-C12", "value_degrees": 120.4}
{"angle": "C7-C6-C12", "value_degrees": 118.7}
{"angle": "C6-C7-C8", "value_degrees": 121.2}
{"angle": "C7-C8-C9", "value_degrees": 118.4}
{"angle": "C8-C9-F10", "value_degrees": 118.9}
{"angle": "C8-C9-C11", "value_degrees": 122.2}

CN(C)/C(Cc1ccc([N+](=O)[O-])cc1)=N\O:

{"bond": "C1-N2", "length_angstrom": 1.457}
{"bond": "N2-C3", "length_angstrom": 1.451}
{"bond": "N2-C4", "length_angstrom": 1.383}
{"bond": "C4-C5", "length_angstrom": 1.506}
{"bond": "C5-C6", "length_angstrom": 1.510}
{"bond": "C6:C7", "length_angstrom": 1.396}
{"bond": "C7:C8", "length_angstrom": 1.388}
{"bond": "C8:C9", "length_angstrom": 1.386}
{"bond": "C9-N10", "length_angstrom": 1.467}
{"bond": "N10=O11", "length_angstrom": 1.222}
{"bond": "N10-O12", "length_angstrom": 1.222}
{"bond": "C9:C13", "length_angstrom": 1.386}
{"bond": "C13:C14", "length_angstrom": 1.388}
{"bond": "C4=N15", "length_angstrom": 1.290}
{"bond": "N15-O16", "length_angstrom": 1.412}
{"bond": "C14:C6", "length_angstrom": 1.395}

{"angle": "C1-N2-C3", "value_degrees": 111.9}
{"angle": "C1-N2-C4", "value_degrees": 119.3}
{"angle": "C3-N2-C4", "value_degrees": 118.8}
{"angle": "N2-C4-C5", "value_degrees": 120.1}
{"angle": "N2-C4-N15", "value_degrees": 126.6}
{"angle": "C5-C4-N15", "value_degrees": 113.3}
{"angle": "C4-C5-C6", "value_degrees": 112.8}
{"angle": "C5-C6-C7", "value_degrees": 120.2}
{"angle": "C5-C6-C14", "value_degrees": 120.7}
{"angle": "C7-C6-C14", "value_degrees": 119.0}
{"angle": "C6-C7-C8", "value_degrees": 120.9}
{"angle": "C7-C8-C9", "value_degrees": 118.5}
{"angle": "C8-C9-N10", "value_degrees": 118.9}
{"angle": "C8-C9-C13", "value_degrees": 122.2}